# Calculated vibrations of CC#C[SiH2]OCc1ccco1, C8H10O2Si (isolated molecules, harmonic)

Frequencies (harmonic, cm-1): 34, 36, 52, 79, 86, 133, 164, 194, 282, 315, 354, 390, 441, 528, 610, 640, 667, 753, 762, 769, 790, 830, 880, 900, 917, 937, 968, 993, 1035, 1052, 1053, 1058, 1111, 1118, 1187, 1248, 1264, 1310, 1400, 1413, 1430, 1486, 1487, 1502, 1542, 1638, 2236, 2241, 2296, 3044, 3047, 3106, 3123, 3125, 3257, 3267, 3288
Zero-point energy: 418 kJ/mol
Entropy at 298.15 K (vibrations below 60 cm^-1 counted as 60): 462.8 J/(mol K)
Rotational constants (GHz): 1.091, 0.991, 0.605